Electron affinities of radicals (computed, isolated molecules, 298.15 K, from a machine-learned potential, ±0.02 eV):

radical,anion,electron affinity (eV)
CC(=O)[C]1CC(C(C)C)CO1,CC(=O)[C-]1CC(C(C)C)CO1,1.073
[CH2]C(=O)C1CC(C(C)C)CO1,[CH2-]C(=O)C1CC(C(C)C)CO1,1.990